**Bond strengths (calculated, gas phase, 298.15 K, machine-learned potential, ±2 kJ/mol)**

CS(=O)C1C2C=CC=CC21:

bond	radicals formed	bond dissociation enthalpy (kJ/mol)
C-H	CS(=O)C1C2C=[C]C=CC21 + hydrogen atom, [H]	469
C-H	CS(=O)C1C2[C]=CC=CC21 + hydrogen atom, [H]	462
C-H	CS(=O)[C]1C2C=CC=CC12 + hydrogen atom, [H]	449
C-H	CS(=O)C1[C]2C=CC=CC21 + hydrogen atom, [H]	437
C-H	[CH2]S(=O)C1C2C=CC=CC21 + hydrogen atom, [H]	428
C-S	C[S]=O + [CH]1C2C=CC=CC12	269
C-S	methyl radical, [CH3] + O=[S]C1C2C=CC=CC21	224

ClC1C2C=CC=CC12:

bond	radicals formed	bond dissociation enthalpy (kJ/mol)
C-H	ClC1C2C=[C]C=CC12 + hydrogen atom, [H]	469
C-H	ClC1C2[C]=CC=CC12 + hydrogen atom, [H]	461
C-H	Cl[C]1C2C=CC=CC12 + hydrogen atom, [H]	438
C-H	ClC1[C]2C=CC=CC21 + hydrogen atom, [H]	430
C-Cl	chlorine atom, [Cl] + [CH]1C2C=CC=CC12	383

ClCC1C2C=CC=CC21:

bond	radicals formed	bond dissociation enthalpy (kJ/mol)
C-H	ClCC1C2C=[C]C=CC21 + hydrogen atom, [H]	469
C-H	ClCC1C2[C]=CC=CC21 + hydrogen atom, [H]	461
C-H	ClC[C]1C2C=CC=CC12 + hydrogen atom, [H]	446
C-H	ClCC1[C]2C=CC=CC21 + hydrogen atom, [H]	430
C-C	[CH2]Cl + [CH]1C2C=CC=CC12	410
C-H	Cl[CH]C1C2C=CC=CC12 + hydrogen atom, [H]	395
C-Cl	chlorine atom, [Cl] + [CH2]C1C2C=CC=CC12	340

Clc1ccc(C2C3C=CC=CC32)cc1:

bond	radicals formed	bond dissociation enthalpy (kJ/mol)
C-H	Clc1[c]cc(C2C3C=CC=CC32)cc1 + hydrogen atom, [H]	478
C-C	Clc1cc[c]cc1 + [CH]1C2C=CC=CC12	477
C-H	Clc1c[c]c(C2C3C=CC=CC32)cc1 + hydrogen atom, [H]	470
C-H	Clc1ccc(C2C3C=[C]C=CC32)cc1 + hydrogen atom, [H]	469
C-H	Clc1ccc(C2C3[C]=CC=CC32)cc1 + hydrogen atom, [H]	462
C-H	Clc1ccc(C2[C]3C=CC=CC32)cc1 + hydrogen atom, [H]	432
C-H	Clc1ccc([C]2C3C=CC=CC23)cc1 + hydrogen atom, [H]	410
C-Cl	chlorine atom, [Cl] + [c]1ccc(C2C3C=CC=CC32)cc1	407